Calculated geometry (gas phase, Å, at the energy minimum)

24
C6H16OSi
C 1.1959 -0.7139 1.8050
H 0.4967 0.1070 1.9673
H 1.7137 -3.1612 -0.6140
C 1.9021 -2.6138 0.3097
H 0.7998 -0.9805 -2.2295
H 0.0424 1.8588 -1.6699
H -3.5572 1.5682 -0.6476
H -2.3744 2.6181 -1.4517
H -1.8391 0.1929 -1.6416
H 2.4783 0.2516 -1.0361
H -1.7285 0.0956 0.1079
H 2.2065 -0.3006 1.8329
H 2.9379 -2.2700 0.2873
H 0.1454 1.7740 0.0734
Si 1.0830 -0.2472 -0.9707
H 1.1013 -1.4040 2.6455
H -2.8194 3.3456 0.6873
H -0.0807 -1.8197 0.4828
C 0.9441 -1.4330 0.4781
C -2.5240 1.9253 -0.6173
C -0.1036 1.1908 -0.8156
O -2.2584 2.5723 0.6214
C -1.5688 0.7585 -0.7461
H 1.8072 -3.3146 1.1414

Structure: CC(C)[SiH2]CCCO

19
C4H13NSi
H -2.0300 1.2061 1.4502
N 1.8472 -1.5593 1.0698
H 1.2042 -2.7258 -0.6376
H -1.4155 1.9589 -1.4860
H -0.5311 -0.7795 -2.0377
C 0.8705 -1.9241 0.0324
C -0.6737 2.1837 -0.7171
H -1.3567 -0.4213 1.4841
C -1.5896 0.4210 0.8327
H 1.6550 0.1211 -1.5993
H 0.4062 1.1969 0.8569
H -0.0333 -2.2896 0.5248
H -2.3526 0.0972 0.1213
Si 0.4178 -0.3974 -0.9639
H -1.0881 2.9686 -0.0816
H 2.1109 -2.3682 1.6161
C -0.3462 0.9368 0.1063
H 0.2086 2.5872 -1.2149
H 2.6964 -1.2125 0.6434

Structure: CC(C)[SiH2]CN